Conformers of O=C(c1ccccc1)[C@@H]1CC[C@@H]2SCC[C@H]21, computed (gas phase, atoms numbered as in the SMILES, hydrogens last, from a machine-learned potential, ±0.4 kJ/mol)

| conformer | shape | ΔE (kJ/mol) |
| --- | --- | --- |
| 1 | O1-C2-C3-C4 175°; O1-C2-C9-C10 109° | 0.0 |
| 2 | O1-C2-C3-C4 180°; O1-C2-C9-C10 24° | 1.0 |
| 3 | O1-C2-C3-C4 5°; O1-C2-C9-C10 22° | 1.1 |
| 4 | O1-C2-C3-C4 0°; O1-C2-C9-C10 -125° | 11.2 |
| 5 | O1-C2-C3-C4 -7°; O1-C2-C9-C10 -120° | 11.2 |